Enthalpies of isomers (computed, isolated molecules, 298.15 K, from a machine-learned potential, ±0.009 eV)

C9H16O:

isomer,enthalpy above the lowest of these (eV)
COC[C@H]1CCC=C[C@H]1C,0.015
COC[C@H]1CCC=C[C@@H]1C,0.000

C8H13OPS:

isomer,enthalpy above the lowest of these (eV)
C=C/C=C(/SC)C(=O)P(C)C,0.047
C=C/C=C(\SC)C(=O)P(C)C,0.000

C5H11N3O:

isomer,enthalpy above the lowest of these (eV)
CN(C)/C=N\CC(N)=O,0.315
CN(C)/C=N/CC(N)=O,0.000